Electron affinities of radicals, computed (isolated molecules, 298.15 K, machine-learned potential, ±1.8 kJ/mol)

radical	anion	electron affinity (kJ/mol)
C#CCC(C)[S]	C#CCC(C)[S-]	222.8
C=Cc1cncc([O])c1	C=Cc1cncc([O-])c1	256.9
[C]#CCC(C)S	[C-]#CCC(C)S	311.1
[O]B(O)COO	[O-]B(O)COO	365.4